## Effects of one substituent (calculated, gas phase, 298.15 K, ±2 kJ/mol)

### Bond dissociation enthalpy

substituent: molecule; product; bond dissociation enthalpy (kJ/mol)
nitro: CC(=O)NCC(=O)C[N+](=O)[O-]; CC(=O)N[CH]C(=O)C[N+](=O)[O-] + [H]; 339.7
acetamido: CC(=O)NCC(=O)CNC(C)=O; CC(=O)N[CH]C(=O)CNC(C)=O + [H]; 336.7
methylthio: CSCC(=O)CNC(C)=O; CSCC(=O)[CH]NC(C)=O + [H]; 338.9
cyano: CC(=O)NCC(=O)CC#N; CC(=O)N[CH]C(=O)CC#N + [H]; 334.4
hydroxymethyl: CC(=O)NCC(=O)CCO; CC(=O)N[CH]C(=O)CCO + [H]; 337.5
acetoxy: CC(=O)NCC(=O)COC(C)=O; CC(=O)N[CH]C(=O)COC(C)=O + [H]; 338.7
trifluoromethyl: CC(=O)NCC(=O)CC(F)(F)F; CC(=O)N[CH]C(=O)CC(F)(F)F + [H]; 333.0
fluoro: CC(=O)NCC(=O)CF; CC(=O)N[CH]C(=O)CF + [H]; 334.7
phenyl: CC(=O)NCC(=O)Cc1ccccc1; CC(=O)N[CH]C(=O)Cc1ccccc1 + [H]; 340.7
isopropyl: CC(=O)NCC(=O)CC(C)C; CC(=O)N[CH]C(=O)CC(C)C + [H]; 340.2
benzyl: CC(=O)NCC(=O)CCc1ccccc1; CC(=O)N[CH]C(=O)CCc1ccccc1 + [H]; 339.3
vinyl: C=CCC(=O)CNC(C)=O; C=CCC(=O)[CH]NC(C)=O + [H]; 339.3
formyl: CC(=O)NCC(=O)CC=O; CC(=O)N[CH]C(=O)CC=O + [H]; 335.8
bromo: CC(=O)NCC(=O)CBr; CC(=O)N[CH]C(=O)CBr + [H]; 334.3
dimethylamino: CC(=O)NCC(=O)CN(C)C; CC(=O)N[CH]C(=O)CN(C)C + [H]; 337.6
acetyl: CC(=O)CC(=O)CNC(C)=O; CC(=O)CC(=O)[CH]NC(C)=O + [H]; 337.1
tert-butyl: CC(=O)NCC(=O)CC(C)(C)C; CC(=O)N[CH]C(=O)CC(C)(C)C + [H]; 338.3
chloro: CC(=O)NCC(=O)CCl; CC(=O)N[CH]C(=O)CCl + [H]; 333.4
methyl: CCC(=O)CNC(C)=O; CCC(=O)[CH]NC(C)=O + [H]; 342.2
aminomethyl: CC(=O)NCC(=O)CCN; CC(=O)N[CH]C(=O)CCN + [H]; 340.9

### Deprotonation enthalpy

substituent: molecule; product; deprotonation enthalpy (kJ/mol)
tert-butyl: CC(C)(C)CC(=O)C(=O)Cc1ccc(Cl)cc1; CC(C)(C)[CH-]C(=O)C(=O)Cc1ccc(Cl)cc1; 1444.0
dimethylamino: CN(C)CC(=O)C(=O)Cc1ccc(Cl)cc1; CN(C)[CH-]C(=O)C(=O)Cc1ccc(Cl)cc1; 1431.1
cyclopropyl: O=C(Cc1ccc(Cl)cc1)C(=O)CC1CC1; O=C([CH-]C1CC1)C(=O)Cc1ccc(Cl)cc1; 1444.7
carboxy: O=C(O)CC(=O)C(=O)Cc1ccc(Cl)cc1; O=C(O)[CH-]C(=O)C(=O)Cc1ccc(Cl)cc1; 1367.4
H: CC(=O)C(=O)Cc1ccc(Cl)cc1; [CH2-]C(=O)C(=O)Cc1ccc(Cl)cc1; 1456.7
nitro: O=C(Cc1ccc(Cl)cc1)C(=O)C[N+](=O)[O-]; O=C([CH-][N+](=O)[O-])C(=O)Cc1ccc(Cl)cc1; 1332.5

### Proton affinity

substituent: molecule; product; proton affinity (kJ/mol)
methyl: CCC(=O)OCC(=O)OC; CCC(=O)[OH+]CC(=O)OC; 785.9
ethynyl: C#CCC(=O)OCC(=O)OC; C#CCC(=O)[OH+]CC(=O)OC; 780.4
vinyl: C=CCC(=O)OCC(=O)OC; C=CCC(=O)[OH+]CC(=O)OC; 781.6
mercapto: COC(=O)COC(=O)CS; COC(=O)C[OH+]C(=O)CS; 779.9
ethyl: CCCC(=O)OCC(=O)OC; CCCC(=O)[OH+]CC(=O)OC; 789.5
hydroxy: COC(=O)COC(=O)CO; COC(=O)C[OH+]C(=O)CO; 775.3
isopropyl: COC(=O)COC(=O)CC(C)C; COC(=O)C[OH+]C(=O)CC(C)C; 791.8
benzyl: COC(=O)COC(=O)CCc1ccccc1; COC(=O)C[OH+]C(=O)CCc1ccccc1; 806.9
phenyl: COC(=O)COC(=O)Cc1ccccc1; COC(=O)C[OH+]C(=O)Cc1ccccc1; 802.6
tert-butyl: COC(=O)COC(=O)CC(C)(C)C; COC(=O)C[OH+]C(=O)CC(C)(C)C; 794.0
cyclopropyl: COC(=O)COC(=O)CC1CC1; COC(=O)C[OH+]C(=O)CC1CC1; 791.1
methoxy: COCC(=O)OCC(=O)OC; COCC(=O)[OH+]CC(=O)OC; 795.8
methylthio: COC(=O)COC(=O)CSC; COC(=O)C[OH+]C(=O)CSC; 790.8
H: COC(=O)COC(C)=O; COC(=O)C[OH+]C(C)=O; 778.4
hydroperoxy: COC(=O)COC(=O)COO; COC(=O)C[OH+]C(=O)COO; 776.0